One bond to hydrogen stretched or pressed, calculated positions (Å) and forces (eV/Å, ±0.009). Atoms in the order of the SMILES, hydrogens last

molecule                            bond     relaxed length (Å)  length (Å)  force on H, away from its neighbour (eV/Å)  energy above the relaxed shape (eV)
COCOC(=O)OCc1ccc(Cl)cc1             C15–H26  1.080               1.189       -2.825                                      0.170
CC/C=C/[C@H]1C[C@H]1C(=O)O          C5–H18   1.082               0.952       6.628                                       0.379
CC(=O)N[C@H](O)/C=C\C(=O)[S@](C)=O  N4–H17   1.005               1.104       -3.383                                      0.187

COCOC(=O)OCc1ccc(Cl)cc1:

atom  x (Å)   y (Å)   z (Å)   Fx (eV/Å)  Fy (eV/Å)  Fz (eV/Å)
C1    0.862   -3.084  -2.109  0.018      0.007      -0.024
O2    1.938   -2.350  -1.543  -0.009     -0.006     0.006
C3    2.287   -1.249  -2.289  -0.007     0.016      -0.008
O4    1.250   -0.258  -2.294  -0.001     -0.011     -0.019
C5    1.240   0.552   -1.228  -0.013     -0.006     -0.004
O6    2.069   0.594   -0.361  0.044      -0.002     0.003
O7    0.155   1.319   -1.319  -0.013     0.010      -0.010
C8    -0.037  2.230   -0.215  0.010      -0.007     0.000
C9    -0.760  1.565   0.917   0.125      0.024      -0.032
C10   -2.153  1.528   0.928   -0.004     -0.029     0.057
C11   -2.842  0.897   1.955   0.008      -0.004     0.008
C12   -2.120  0.299   2.979   -0.018     0.024      -0.053
Cl13  -2.969  -0.489  4.266   0.002      -0.005     0.010
C14   -0.732  0.322   2.991   0.117      -0.003     0.021
C15   -0.056  0.958   1.957   2.596      0.020      0.016
H16   -0.059  -2.503  -2.094  -0.010     0.002      0.004
H17   1.091   -3.367  -3.139  0.000      -0.006     0.008
H18   0.741   -3.977  -1.506  -0.002     -0.001     0.010
H19   2.410   -1.495  -3.345  0.004      0.004      0.012
H20   3.187   -0.829  -1.854  0.003      -0.006     -0.003
H21   -0.632  3.034   -0.638  -0.015     0.008      -0.006
H22   0.930   2.612   0.100   0.003      -0.004     0.008
H23   -2.708  1.998   0.126   0.002      0.007      -0.015
H24   -3.921  0.871   1.970   -0.004     -0.002     -0.005
H25   -0.193  -0.150  3.799   -0.006     0.001      0.000
H26   1.133   0.973   1.945   -2.825     -0.030     0.014

CC/C=C/[C@H]1C[C@H]1C(=O)O:

atom  x (Å)   y (Å)   z (Å)   Fx (eV/Å)  Fy (eV/Å)  Fz (eV/Å)
C1    2.894   -1.157  -1.506  -0.007     0.015      0.013
C2    2.605   -0.323  -0.260  0.043      -0.016     -0.010
C3    1.301   -0.693  0.371   -0.060     -0.012     0.024
C4    0.273   0.144   0.528   0.006      0.137      -0.045
C5    -1.001  -0.253  1.153   0.212      6.047      -2.134
C6    -1.830  0.733   1.910   0.000      0.047      -0.039
C7    -2.350  0.218   0.597   -0.005     0.042      -0.005
C8    -2.354  1.137   -0.555  0.044      0.079      0.000
O9    -1.712  2.155   -0.656  -0.043     -0.067     0.000
O10   -3.177  0.705   -1.534  0.005      -0.004     0.008
H11   3.868   -0.910  -1.928  -0.002     0.002      0.000
H12   2.137   -0.982  -2.269  0.000      -0.006     0.002
H13   2.890   -2.221  -1.269  0.003      0.001      -0.004
H14   2.596   0.739   -0.512  -0.005     -0.004     0.000
H15   3.412   -0.471  0.462   -0.007     0.001      -0.005
H16   1.196   -1.723  0.702   0.011      -0.005     -0.001
H17   0.358   1.172   0.195   0.015      -0.003     -0.009
H18   -1.026  -1.151  1.467   -0.202     -6.251     2.195
H19   -1.489  1.757   1.900   -0.008     0.012      0.000
H20   -2.335  0.405   2.804   -0.004     -0.010     0.009
H21   -3.144  -0.512  0.601   0.009      -0.004     0.001
H22   -3.108  1.356   -2.244  -0.004     0.001      0.000

CC(=O)N[C@H](O)/C=C\C(=O)[S@](C)=O:

atom  x (Å)   y (Å)   z (Å)   Fx (eV/Å)  Fy (eV/Å)  Fz (eV/Å)
C1    -0.192  -2.814  -2.516  -0.015     -0.033     0.015
C2    0.391   -1.447  -2.291  -0.101     -0.055     0.036
O3    1.510   -1.140  -2.691  0.023      0.031      0.004
N4    -0.393  -0.548  -1.654  -2.803     -0.904     1.310
C5    0.114   0.787   -1.374  -0.078     0.022      0.038
O6    0.548   1.430   -2.532  0.003      0.000      -0.009
C7    1.212   0.735   -0.335  0.039      0.001      -0.001
C8    1.030   0.535   0.980   -0.027     -0.009     0.009
C9    -0.290  0.330   1.571   0.009      0.007      -0.018
O10   -1.349  0.179   1.001   -0.010     -0.002     0.025
S11   -0.299  0.243   3.425   -0.014     -0.007     0.012
C12   -1.282  1.746   3.582   0.004      -0.001     -0.011
O13   1.063   0.540   3.922   0.009      0.002      -0.002
H14   -0.416  -2.924  -3.575  0.004      -0.001     -0.003
H15   0.558   -3.556  -2.253  -0.005     0.004      -0.005
H16   -1.099  -2.987  -1.941  0.019      0.003      -0.015
H17   -1.348  -0.850  -1.189  2.939      0.935      -1.390
H18   -0.724  1.360   -0.987  0.016      0.007      0.003
H19   1.196   0.832   -2.932  -0.001     -0.004     -0.003
H20   2.215   0.897   -0.709  -0.014     0.002      -0.001
H21   1.861   0.550   1.671   0.006      0.000      0.003
H22   -2.211  1.610   3.033   0.005      0.003      0.008
H23   -0.704  2.582   3.195   -0.007     -0.007     0.002
H24   -1.476  1.878   4.643   -0.001     0.002      -0.007